**Bond strengths (computed, gas phase, 298.15 K, ±0.6 kcal/mol)**

CCc1cc2cccc(C)c2[nH]1:

bond: radicals formed | bond dissociation enthalpy (kcal/mol)
C-C: [CH3] (methyl radical) + [CH2]c1cc2cccc(C)c2[nH]1 | 74.4
C-H: C[CH]c1cc2cccc(C)c2[nH]1 + [H] (hydrogen atom) | 84.6
C-H: [CH2]c1cccc2cc(CC)[nH]c12 + [H] (hydrogen atom) | 88.7
N-H: CCC1=Cc2cccc(C)c2[N]1 + [H] (hydrogen atom) | 90.4
C-H: [CH2]Cc1cc2cccc(C)c2[nH]1 + [H] (hydrogen atom) | 101.2
C-C: CCc1cc2ccc[c]c2[nH]1 + [CH3] (methyl radical) | 104.4
C-C: [CH2]C (ethyl radical) + Cc1cccc2c[c][nH]c12 | 109.9
C-H: CCc1cc2c[c]cc(C)c2[nH]1 + [H] (hydrogen atom) | 112.7
C-H: CCc1cc2cc[c]c(C)c2[nH]1 + [H] (hydrogen atom) | 112.9
C-H: CCc1cc2[c]ccc(C)c2[nH]1 + [H] (hydrogen atom) | 113.1
C-H: CCc1[c]c2cccc(C)c2[nH]1 + [H] (hydrogen atom) | 119.6

CCc1cc2cccc(C=O)c2[nH]1:

C-C: [CH3] (methyl radical) + [CH2]c1cc2cccc(C=O)c2[nH]1 | 75.0
C-H: C[CH]c1cc2cccc(C=O)c2[nH]1 + [H] (hydrogen atom) | 84.8
C-H: CCc1cc2cccc([C]=O)c2[nH]1 + [H] (hydrogen atom) | 92.1
N-H: CCC1=Cc2cccc(C=O)c2[N]1 + [H] (hydrogen atom) | 97.0
C-H: [CH2]Cc1cc2cccc(C=O)c2[nH]1 + [H] (hydrogen atom) | 101.6
C-C: CCc1cc2ccc[c]c2[nH]1 + [CH]=O (formyl radical) | 105.5
C-C: [CH2]C (ethyl radical) + O=Cc1cccc2c[c][nH]c12 | 110.6
C-H: CCc1cc2[c]ccc(C=O)c2[nH]1 + [H] (hydrogen atom) | 112.8
C-H: CCc1cc2c[c]cc(C=O)c2[nH]1 + [H] (hydrogen atom) | 113.4
C-H: CCc1cc2cc[c]c(C=O)c2[nH]1 + [H] (hydrogen atom) | 113.6
C-H: CCc1[c]c2cccc(C=O)c2[nH]1 + [H] (hydrogen atom) | 119.8